**Reaction enthalpies from bond strengths (calculated, gas phase, 298.15 K, bond dissociation enthalpies in kcal/mol, ±0.7 kcal/mol)**

CC(=O)Nc1cnc(OC2CCCCN2)nn1 + chlorine, ClCl → CC(=O)Nc1cnc(OC2(Cl)CCCCN2)nn1 + hydrogen chloride, Cl
Broken: C-H in CC(=O)Nc1cnc(OC2CCCCN2)nn1 99.6, Cl-Cl in chlorine, ClCl 57.8
Formed: C-Cl in CC(=O)Nc1cnc(OC2(Cl)CCCCN2)nn1 81.5, H-Cl in hydrogen chloride, Cl 103.0
ΔH = 157.4 - 184.5 = -27.1 kcal/mol